## Enthalpies of isomers, computed (gas phase, 298.15 K)

### C6H9BO4 (±0.9 kJ/mol)

isomer: enthalpy above the lowest of these (kJ/mol)
- O=C[C@@H](/C=C\[C@H]1CO1)B(O)O: 0
- O=C[C@@H](/C=C/[C@H]1CO1)B(O)O: 2
- O=C[C@@H](/C=C/[C@@H]1CO1)B(O)O: 3
- O=C[C@@H](/C=C\[C@@H]1CO1)B(O)O: 5

### C9H8FNO (±2 kJ/mol)

- O=C(CF)/N=C/c1ccccc1: 0
- CCOc1cc(F)ccc1C#N: 3
- COc1ccc2c(F)c[nH]c2c1: 12

### C11H5F3N4OS (±1.3 kJ/mol)

- FC(F)(F)c1cc2nnoc2cc1/N=C/c1nccs1: 0
- FC(F)(F)c1cc2nnoc2cc1/N=C\c1nccs1: 11